**Electron affinities of radicals (computed, gas phase, 298.15 K, ±0.5 kcal/mol)**

radical: anion | electron affinity (kcal/mol)
CSC1CCC(N)CC1[O]: CSC1CCC(N)CC1[O-] | 52.8